Proton affinities (calculated, gas phase, 298.15 K, ±0.5 kcal/mol)

CSc1ccc2cccc(C#N)c2c1:

ion formed: atom, proton affinity (kcal/mol)
- CSc1ccc2cccc(C#[NH+])c2c1: N, 198.3
- C[SH+]c1ccc2cccc(C#N)c2c1: S, 197.2

N#Cc1c[nH]c(C#N)n1:

- N#Cc1c[nH]c(C#N)[nH+]1: N, 196.3
- N#Cc1nc(C#[NH+])c[nH]1: N, 186.8
- N#Cc1c[nH]c(C#[NH+])n1: N, 178.0

COCNS(=O)(=O)c1cccc(C(=O)OC)c1:

- COCNS(=O)(=[OH+])c1cccc(C(=O)OC)c1: O, 202.6
- COC(=O)c1cccc(S(=O)(=O)NC[OH+]C)c1: O, 201.0
- COCNS(=O)(=O)c1cccc(C(=[OH+])OC)c1: O, 199.8
- COCNS(=O)(=O)c1cccc(C(=O)[OH+]C)c1: O, 178.9

CCc1cncnn1:

- CCc1cnc[nH+]n1: N, 213.2
- CCc1cncn[nH+]1: N, 212.4
- CCc1c[nH+]cnn1: N, 202.7